**Calculated bond strengths (isolated molecules, 298.15 K, ±3 kJ/mol)**

CC(=O)c1cccc(C(=O)OCBr)c1

bond: radicals formed | bond dissociation enthalpy (kJ/mol)
C-Br: [CH2]OC(=O)c1cccc(C(C)=O)c1 + bromine atom ([Br]) | 282.7
C-C: methyl radical ([CH3]) + O=[C]c1cccc(C(=O)OCBr)c1 | 358.8
C-O: CC(=O)c1cccc(C([O])=O)c1 + [CH2]Br | 363.6
C-H: [CH2]C(=O)c1cccc(C(=O)OCBr)c1 + hydrogen atom ([H]) | 404.3
C-O: CC(=O)c1cccc([C]=O)c1 + [O]CBr | 405.4
C-C: acetyl radical (C[C]=O) + O=C(OCBr)c1c[c]ccc1 | 409.8
C-H: CC(=O)c1cccc(C(=O)O[CH]Br)c1 + hydrogen atom ([H]) | 414.6
C-C: CC(=O)c1c[c]ccc1 + O=[C]OCBr | 454.5
C-H: CC(=O)c1[c]ccc(C(=O)OCBr)c1 + hydrogen atom ([H]) | 470.4
C-H: CC(=O)c1[c]c(C(=O)OCBr)ccc1 + hydrogen atom ([H]) | 472.4
C-H: CC(=O)c1c[c]cc(C(=O)OCBr)c1 + hydrogen atom ([H]) | 473.9
C-H: CC(=O)c1cc[c]c(C(=O)OCBr)c1 + hydrogen atom ([H]) | 481.6

CC(=O)c1cccc(C(=O)OCC(C)(C)C)c1

C-C: methyl radical ([CH3]) + CC(C)(C)COC(=O)c1cccc([C]=O)c1 | 357.9
C-C: [CH2]OC(=O)c1cccc(C(C)=O)c1 + tert-butyl radical (C[C](C)C) | 367.5
C-C: C[C](C)COC(=O)c1cccc(C(C)=O)c1 + methyl radical ([CH3]) | 369.3
C-O: CC(=O)c1cccc(C([O])=O)c1 + [CH2]C(C)(C)C | 383.5
C-H: [CH2]C(=O)c1cccc(C(=O)OCC(C)(C)C)c1 + hydrogen atom ([H]) | 404.0
C-C: acetyl radical (C[C]=O) + CC(C)(C)COC(=O)c1c[c]ccc1 | 410.6
C-H: CC(=O)c1cccc(C(=O)O[CH]C(C)(C)C)c1 + hydrogen atom ([H]) | 412.9
C-O: CC(=O)c1cccc([C]=O)c1 + CC(C)(C)C[O] | 420.9
C-H: [CH2]C(C)(C)COC(=O)c1cccc(C(C)=O)c1 + hydrogen atom ([H]) | 430.3
C-C: CC(=O)c1c[c]ccc1 + CC(C)(C)CO[C]=O | 450.9
C-H: CC(=O)c1[c]ccc(C(=O)OCC(C)(C)C)c1 + hydrogen atom ([H]) | 469.8
C-H: CC(=O)c1[c]c(C(=O)OCC(C)(C)C)ccc1 + hydrogen atom ([H]) | 471.6
C-H: CC(=O)c1c[c]cc(C(=O)OCC(C)(C)C)c1 + hydrogen atom ([H]) | 472.6
C-H: CC(=O)c1cc[c]c(C(=O)OCC(C)(C)C)c1 + hydrogen atom ([H]) | 475.9

CC(=O)c1cccc(C(=O)OCC(N)=O)c1

C-O: CC(=O)c1cccc(C([O])=O)c1 + [CH2]C(N)=O | 356.2
C-C: [CH2]OC(=O)c1cccc(C(C)=O)c1 + N[C]=O | 357.4
C-C: methyl radical ([CH3]) + NC(=O)COC(=O)c1cccc([C]=O)c1 | 359.0
C-H: CC(=O)c1cccc(C(=O)O[CH]C(N)=O)c1 + hydrogen atom ([H]) | 388.4
C-H: [CH2]C(=O)c1cccc(C(=O)OCC(N)=O)c1 + hydrogen atom ([H]) | 405.3
C-C: acetyl radical (C[C]=O) + NC(=O)COC(=O)c1c[c]ccc1 | 411.3
C-O: CC(=O)c1cccc([C]=O)c1 + NC(=O)C[O] | 412.2
C-N: CC(=O)c1cccc(C(=O)OC[C]=O)c1 + amino radical ([NH2]) | 418.4
C-C: CC(=O)c1c[c]ccc1 + NC(=O)CO[C]=O | 452.4
C-H: CC(=O)c1[c]ccc(C(=O)OCC(N)=O)c1 + hydrogen atom ([H]) | 469.3
N-H: CC(=O)c1cccc(C(=O)OCC([NH])=O)c1 + hydrogen atom ([H]) | 473.8
C-H: CC(=O)c1[c]c(C(=O)OCC(N)=O)ccc1 + hydrogen atom ([H]) | 474.3
C-H: CC(=O)c1c[c]cc(C(=O)OCC(N)=O)c1 + hydrogen atom ([H]) | 475.0
C-H: CC(=O)c1cc[c]c(C(=O)OCC(N)=O)c1 + hydrogen atom ([H]) | 478.8

CC(=O)c1cccc(C(=O)OCC2CC2)c1

C-C: methyl radical ([CH3]) + O=[C]c1cccc(C(=O)OCC2CC2)c1 | 358.0
C-O: CC(=O)c1cccc(C([O])=O)c1 + [CH2]C1CC1 | 367.2
C-H: CC(=O)c1cccc(C(=O)O[CH]C2CC2)c1 + hydrogen atom ([H]) | 401.9
C-H: [CH2]C(=O)c1cccc(C(=O)OCC2CC2)c1 + hydrogen atom ([H]) | 404.1
C-C: acetyl radical (C[C]=O) + O=C(OCC1CC1)c1c[c]ccc1 | 410.8
C-C: [CH2]OC(=O)c1cccc(C(C)=O)c1 + [CH]1CC1 | 413.9
C-O: CC(=O)c1cccc([C]=O)c1 + [O]CC1CC1 | 421.6
C-H: CC(=O)c1cccc(C(=O)OC[C]2CC2)c1 + hydrogen atom ([H]) | 449.4
C-C: CC(=O)c1c[c]ccc1 + O=[C]OCC1CC1 | 449.8
C-H: CC(=O)c1cccc(C(=O)OCC2[CH]C2)c1 + hydrogen atom ([H]) | 456.1
C-H: CC(=O)c1[c]ccc(C(=O)OCC2CC2)c1 + hydrogen atom ([H]) | 470.5
C-H: CC(=O)c1c[c]cc(C(=O)OCC2CC2)c1 + hydrogen atom ([H]) | 472.6
C-H: CC(=O)c1[c]c(C(=O)OCC2CC2)ccc1 + hydrogen atom ([H]) | 472.7
C-H: CC(=O)c1cc[c]c(C(=O)OCC2CC2)c1 + hydrogen atom ([H]) | 476.4

CC(=O)c1cccc(C(=O)OCC=O)c1

C-O: CC(=O)c1cccc(C([O])=O)c1 + [CH2]C=O | 336.1
C-C: [CH2]OC(=O)c1cccc(C(C)=O)c1 + formyl radical ([CH]=O) | 337.0
C-C: methyl radical ([CH3]) + O=[C]c1cccc(C(=O)OCC=O)c1 | 358.7
C-H: CC(=O)c1cccc(C(=O)O[CH]C=O)c1 + hydrogen atom ([H]) | 369.7
C-H: CC(=O)c1cccc(C(=O)OC[C]=O)c1 + hydrogen atom ([H]) | 374.7
C-H: [CH2]C(=O)c1cccc(C(=O)OCC=O)c1 + hydrogen atom ([H]) | 404.1
C-C: acetyl radical (C[C]=O) + O=CCOC(=O)c1c[c]ccc1 | 410.6
C-O: CC(=O)c1cccc([C]=O)c1 + [O]CC=O | 420.5
C-C: CC(=O)c1c[c]ccc1 + O=[C]OCC=O | 457.5
C-H: CC(=O)c1[c]ccc(C(=O)OCC=O)c1 + hydrogen atom ([H]) | 471.2
C-H: CC(=O)c1[c]c(C(=O)OCC=O)ccc1 + hydrogen atom ([H]) | 473.0
C-H: CC(=O)c1c[c]cc(C(=O)OCC=O)c1 + hydrogen atom ([H]) | 473.1
C-H: CC(=O)c1cc[c]c(C(=O)OCC=O)c1 + hydrogen atom ([H]) | 476.7

CC(=O)c1cccc(C(=O)OCCl)c1

C-Cl: [CH2]OC(=O)c1cccc(C(C)=O)c1 + chlorine atom ([Cl]) | 343.4
C-C: methyl radical ([CH3]) + O=[C]c1cccc(C(=O)OCCl)c1 | 359.0
C-O: CC(=O)c1cccc(C([O])=O)c1 + [CH2]Cl | 361.9
C-H: [CH2]C(=O)c1cccc(C(=O)OCCl)c1 + hydrogen atom ([H]) | 404.2
C-O: CC(=O)c1cccc([C]=O)c1 + [O]CCl | 405.9
C-C: acetyl radical (C[C]=O) + O=C(OCCl)c1c[c]ccc1 | 410.4
C-H: CC(=O)c1cccc(C(=O)O[CH]Cl)c1 + hydrogen atom ([H]) | 411.2
C-C: CC(=O)c1c[c]ccc1 + O=[C]OCCl | 453.8
C-H: CC(=O)c1[c]ccc(C(=O)OCCl)c1 + hydrogen atom ([H]) | 471.0
C-H: CC(=O)c1[c]c(C(=O)OCCl)ccc1 + hydrogen atom ([H]) | 473.1
C-H: CC(=O)c1c[c]cc(C(=O)OCCl)c1 + hydrogen atom ([H]) | 473.6
C-H: CC(=O)c1cc[c]c(C(=O)OCCl)c1 + hydrogen atom ([H]) | 477.0

CC(=O)c1cccc(C(=O)OCF)c1

C-C: methyl radical ([CH3]) + O=[C]c1cccc(C(=O)OCF)c1 | 358.9
C-O: CC(=O)c1cccc(C([O])=O)c1 + [CH2]F | 393.8
C-O: CC(=O)c1cccc([C]=O)c1 + [O]CF | 397.8
C-H: [CH2]C(=O)c1cccc(C(=O)OCF)c1 + hydrogen atom ([H]) | 404.2
C-C: acetyl radical (C[C]=O) + O=C(OCF)c1c[c]ccc1 | 410.3
C-H: CC(=O)c1cccc(C(=O)O[CH]F)c1 + hydrogen atom ([H]) | 424.5
C-C: CC(=O)c1c[c]ccc1 + O=[C]OCF | 450.5
C-H: CC(=O)c1[c]ccc(C(=O)OCF)c1 + hydrogen atom ([H]) | 470.9
C-H: CC(=O)c1[c]c(C(=O)OCF)ccc1 + hydrogen atom ([H]) | 473.1
C-H: CC(=O)c1c[c]cc(C(=O)OCF)c1 + hydrogen atom ([H]) | 473.5
C-H: CC(=O)c1cc[c]c(C(=O)OCF)c1 + hydrogen atom ([H]) | 477.0
C-F: [CH2]OC(=O)c1cccc(C(C)=O)c1 + fluorine atom ([F]) | 479.2

CC(=O)c1cccc(C(=O)OCN(C)C)c1

C-N: C[N]COC(=O)c1cccc(C(C)=O)c1 + methyl radical ([CH3]) | 343.3
C-N: [CH2]OC(=O)c1cccc(C(C)=O)c1 + C[N]C | 350.1
C-C: methyl radical ([CH3]) + CN(C)COC(=O)c1cccc([C]=O)c1 | 356.8
C-O: CC(=O)c1cccc(C([O])=O)c1 + [CH2]N(C)C | 360.4
C-H: [CH2]N(C)COC(=O)c1cccc(C(C)=O)c1 + hydrogen atom ([H]) | 392.8
C-H: CC(=O)c1cccc(C(=O)O[CH]N(C)C)c1 + hydrogen atom ([H]) | 400.7
C-H: [CH2]C(=O)c1cccc(C(=O)OCN(C)C)c1 + hydrogen atom ([H]) | 404.0
C-C: acetyl radical (C[C]=O) + CN(C)COC(=O)c1c[c]ccc1 | 409.5
C-O: CC(=O)c1cccc([C]=O)c1 + CN(C)C[O] | 421.3
C-C: CC(=O)c1c[c]ccc1 + CN(C)CO[C]=O | 442.6
C-H: CC(=O)c1[c]ccc(C(=O)OCN(C)C)c1 + hydrogen atom ([H]) | 469.6
C-H: CC(=O)c1[c]c(C(=O)OCN(C)C)ccc1 + hydrogen atom ([H]) | 472.3
C-H: CC(=O)c1c[c]cc(C(=O)OCN(C)C)c1 + hydrogen atom ([H]) | 472.5
C-H: CC(=O)c1cc[c]c(C(=O)OCN(C)C)c1 + hydrogen atom ([H]) | 475.2